Geometry, computed (isolated molecules, Å, at the energy minimum)

36
C11H13F5N4O2Si
C -0.2177 -2.8004 2.9163
O -1.8513 1.0617 -3.7838
F -2.2401 -0.9161 1.9730
H -0.9667 -3.3694 2.3665
F 1.0229 0.6555 -4.0018
N -3.1215 0.2830 -3.9548
H 1.2623 0.0505 3.7466
H 1.8891 -2.6616 0.4062
H 1.4465 -1.1241 -0.3372
H 0.2922 -2.4625 -0.3121
H 0.5992 -3.4753 3.1763
H 2.4749 -1.1181 3.2305
O 0.4706 2.1966 -2.4837
H -3.1014 -0.9245 -0.0915
H 2.1922 2.4329 -0.5194
C -2.3843 -0.2666 -0.5550
C -1.1198 -0.2270 1.5835
H -0.6754 -2.4511 3.8417
H 0.9003 3.4234 -0.3997
C -0.3597 1.1269 -0.4352
H 0.3706 1.6353 1.3576
N 0.6419 1.6020 0.3900
C -0.4489 1.3959 -1.8045
C -2.4851 0.0881 -1.8973
C -1.5383 0.8885 -2.5091
N 1.4441 2.7251 0.0919
F -1.0817 0.8749 2.4359
F 2.2334 2.4117 -3.7023
Si 0.4312 -1.3779 1.9091
C 1.0703 -1.9550 0.2597
C 1.7078 -0.4283 2.8743
N -3.4142 -0.2335 -2.8698
C -1.3271 0.2461 0.1643
F 2.2186 0.8350 -2.2338
C 1.4675 1.5223 -3.1050
H 2.1974 0.3358 2.2725

Structure: C[Si](C)(C)C(F)(F)c1cc2nnoc2c(OC(F)(F)F)c1NN